Calculated torsional energies (gas phase, the rest relaxed at each angle, atoms numbered as in the SMILES, hydrogens last, ±0.4 kJ/mol)

**CS(=O)(=O)CC=C=O**

| C1-S2-C5-C6 angle (degrees) | relative energy (kJ/mol) |
| --- | --- |
| -165 | 5.2 |
| -150 | 9.3 |
| -135 | 14.7 |
| -120 | 17.2 |
| -105 | 12.5 |
| -90 | 5.7 |
| -75 | 0.8 |
| -60 | 0.0 |
| -45 | 3.6 |
| -30 | 9.7 |
| -15 | 15.1 |
| 0 | 17.5 |
| 15 | 15.1 |
| 30 | 9.7 |
| 45 | 3.6 |
| 60 | 0.0 |
| 75 | 0.8 |
| 90 | 5.7 |
| 105 | 12.5 |
| 120 | 17.2 |
| 135 | 14.7 |
| 150 | 9.3 |
| 165 | 5.2 |
| 180 | 4.3 |

**CC(=O)c1ccc(C#N)cc1**

| C1-C2-C4-C5 angle (degrees) | relative energy (kJ/mol) |
| --- | --- |
| -165 | 1.0 |
| -150 | 4.1 |
| -135 | 8.8 |
| -120 | 14.3 |
| -105 | 19.6 |
| -90 | 21.9 |
| -75 | 19.3 |
| -60 | 13.9 |
| -45 | 8.5 |
| -30 | 3.9 |
| -15 | 1.0 |
| 0 | 0.0 |
| 15 | 1.0 |
| 30 | 3.9 |
| 45 | 8.5 |
| 60 | 13.9 |
| 75 | 19.3 |
| 90 | 21.9 |
| 105 | 19.6 |
| 120 | 14.3 |
| 135 | 8.8 |
| 150 | 4.1 |
| 165 | 1.0 |
| 180 | 0.0 |

**O=C(O)[C@@H]1CS1**

| O1-C2-C4-C5 angle (degrees) | relative energy (kJ/mol) |
| --- | --- |
| -165 | 2.0 |
| -150 | 2.2 |
| -135 | 3.8 |
| -120 | 6.6 |
| -105 | 10.5 |
| -90 | 14.6 |
| -75 | 17.0 |
| -60 | 16.1 |
| -45 | 12.0 |
| -30 | 6.8 |
| -15 | 2.5 |
| 0 | 0.2 |
| 15 | 0.0 |
| 30 | 1.4 |
| 45 | 4.0 |
| 60 | 7.2 |
| 75 | 10.6 |
| 90 | 13.8 |
| 105 | 16.5 |
| 120 | 17.9 |
| 135 | 16.9 |
| 150 | 12.6 |
| 165 | 7.2 |
| 180 | 3.5 |

**N#CC[C@@H]1COC1=O**

| C2-C3-C4-C5 angle (degrees) | relative energy (kJ/mol) |
| --- | --- |
| -165 | 11.2 |
| -150 | 14.3 |
| -135 | 15.0 |
| -120 | 11.9 |
| -105 | 6.6 |
| -90 | 2.0 |
| -75 | 0.0 |
| -60 | 1.2 |
| -45 | 5.3 |
| -30 | 10.1 |
| -15 | 12.4 |
| 0 | 10.7 |
| 15 | 6.8 |
| 30 | 3.3 |
| 45 | 2.8 |
| 60 | 6.1 |
| 75 | 12.6 |
| 90 | 19.9 |
| 105 | 24.7 |
| 120 | 24.5 |
| 135 | 19.4 |
| 150 | 13.1 |
| 165 | 9.0 |
| 180 | 8.7 |